**Proton affinities (computed, gas phase, 298.15 K, from a machine-learned potential, ±0.5 kcal/mol)**

**C=Cc1nccc(S)n1**

| ion formed | atom | proton affinity (kcal/mol) |
| --- | --- | --- |
| C=Cc1nc(S)cc[nH+]1 | N | 221.6 |
| C=Cc1nccc(S)[nH+]1 | N | 216.4 |
| C=Cc1nccc([SH2+])n1 | S | 180.6 |

**CCc1ccnc(F)n1**

| ion formed | atom | proton affinity (kcal/mol) |
| --- | --- | --- |
| CCc1cc[nH+]c(F)n1 | N | 209.5 |
| CCc1ccnc(F)[nH+]1 | N | 209.0 |

**CCc1ccnc(O)n1**

| ion formed | atom | proton affinity (kcal/mol) |
| --- | --- | --- |
| CCc1cc[nH+]c(O)n1 | N | 220.1 |
| CCc1ccnc(O)[nH+]1 | N | 219.9 |
| CCc1ccnc([OH2+])n1 | O | 178.8 |

**CCc1nccc(F)n1**

| ion formed | atom | proton affinity (kcal/mol) |
| --- | --- | --- |
| CCc1nc(F)cc[nH+]1 | N | 214.9 |
| CCc1nccc(F)[nH+]1 | N | 208.0 |

**COc1ccnc(O)n1**

| ion formed | atom | proton affinity (kcal/mol) |
| --- | --- | --- |
| COc1cc[nH+]c(O)n1 | N | 222.5 |
| COc1ccnc(O)[nH+]1 | N | 215.8 |
| COc1ccnc([OH2+])n1 | O | 177.5 |
| C[OH+]c1ccnc(O)n1 | O | 177.4 |

**COc1nccc(N)n1**

| ion formed | atom | proton affinity (kcal/mol) |
| --- | --- | --- |
| COc1nc(N)cc[nH+]1 | N | 232.6 |
| COc1nccc(N)[nH+]1 | N | 224.0 |
| COc1nccc([NH3+])n1 | N | 201.2 |
| C[OH+]c1nccc(N)n1 | O | 192.7 |